Calculated positions (Å), relaxed positions (Å), forces (eV/Å, ±0.009) and work on the way back, half of force times distance (eV), a distorted molecule. Atoms in the order of the SMILES, hydrogens last

O/C=C\c1ccc(C(F)(F)F)cc1

atom,x (Å),y (Å),z (Å),x0 (Å),y0 (Å),z0 (Å),Fx (eV/Å),Fy (eV/Å),Fz (eV/Å),work (eV)
O1,0.81,2.35,2.52,0.84,2.35,2.58,0.51,1.58,0.50,0.02
C2,-0.10,2.93,1.70,-0.14,2.88,1.81,0.67,-1.11,1.97,0.12
C3,-0.76,2.26,0.79,-0.73,2.31,0.74,0.41,2.19,-0.33,0.07
C4,-0.38,1.03,0.22,-0.40,0.99,0.19,-3.77,-0.28,-0.20,0.05
C5,0.87,0.54,0.12,0.92,0.54,0.08,2.72,4.56,2.35,0.02
C6,1.13,-0.61,-0.33,1.20,-0.72,-0.43,3.90,-8.19,-4.15,0.79
C7,0.16,-1.52,-0.90,0.17,-1.54,-0.85,4.83,0.23,2.78,0.09
C8,0.38,-2.85,-1.34,0.46,-2.89,-1.44,4.50,-4.66,-3.39,0.44
F9,-0.47,-3.88,-1.11,-0.47,-3.79,-1.11,0.06,1.97,0.12,0.09
F10,1.66,-3.46,-1.00,1.64,-3.37,-1.05,-2.13,1.75,0.57,0.09
F11,0.58,-2.78,-2.72,0.49,-2.84,-2.78,-1.01,-0.16,0.80,0.03
C12,-1.03,-1.11,-0.82,-1.15,-1.10,-0.77,-11.51,3.48,0.48,0.72
C13,-1.39,0.24,-0.22,-1.43,0.15,-0.26,-1.09,-2.79,-1.92,0.19
H14,0.92,1.47,2.22,1.01,1.45,2.30,0.28,-1.34,-0.15,0.02
H15,-0.37,3.89,2.06,-0.45,3.85,2.17,-0.20,0.97,0.09,-0.01
H16,-1.48,2.90,0.37,-1.55,2.85,0.30,-1.24,0.04,-1.02,0.08
H17,1.69,1.20,0.46,1.74,1.19,0.35,-0.12,-0.40,-0.30,0.02
H18,2.15,-1.11,-0.53,2.23,-1.06,-0.51,-1.05,1.57,1.02,0.01
H19,-1.99,-1.74,-1.18,-1.95,-1.74,-1.11,2.51,1.35,0.81,0.08
H20,-2.48,0.60,-0.20,-2.45,0.49,-0.19,1.72,-0.78,-0.02,0.07

Sum of the work: 2.98 eV. Energy above the relaxed shape: 2.90 eV